## Bond dissociation enthalpy by substituent (computed, isolated molecules, 298.15 K, from a machine-learned potential, ±0.5 kcal/mol)

| substituent | molecule | product | bond dissociation enthalpy (kcal/mol) |
| --- | --- | --- | --- |
| methoxy | COc1ccc(C=O)s1 | COc1[c]cc(C=O)s1 + [H] | 116.3 |
| formyl | O=Cc1ccc(C=O)s1 | O=Cc1[c]cc(C=O)s1 + [H] | 116.2 |
| chloro | O=Cc1ccc(Cl)s1 | O=Cc1c[c]c(Cl)s1 + [H] | 117.4 |
| aminomethyl | NCc1ccc(C=O)s1 | NCc1[c]cc(C=O)s1 + [H] | 115.6 |
| hydroxymethyl | O=Cc1ccc(CO)s1 | O=Cc1c[c]c(CO)s1 + [H] | 115.3 |
| benzyl | O=Cc1ccc(Cc2ccccc2)s1 | O=Cc1c[c]c(Cc2ccccc2)s1 + [H] | 115.9 |
| acetamido | CC(=O)Nc1ccc(C=O)s1 | CC(=O)Nc1[c]cc(C=O)s1 + [H] | 116.3 |
| H | 2-formylthiophene (O=Cc1cccs1) | O=Cc1c[c]cs1 + [H] | 115.9 |
| isopropyl | CC(C)c1ccc(C=O)s1 | CC(C)c1[c]cc(C=O)s1 + [H] | 115.6 |

| substituent | molecule | product | bond dissociation enthalpy (kcal/mol) |
| --- | --- | --- | --- |
| phenoxy | S=COc1ccccc1 | S=[C]Oc1ccccc1 + [H] | 95.3 |
| 4-cyanophenyl | N#Cc1ccc(C=S)cc1 | N#Cc1ccc([C]=S)cc1 + [H] | 90.6 |
| allyl | C=CCC=S | C=CC[C]=S + [H] | 91.2 |
| difluoromethyl | FC(F)C=S | FC(F)[C]=S + [H] | 94.3 |
| aminomethyl | NCC=S | NC[C]=S + [H] | 91.8 |
| 4-methoxyphenyl | COc1ccc(C=S)cc1 | COc1ccc([C]=S)cc1 + [H] | 92.0 |
| trifluoromethoxy | FC(F)(F)OC=S | FC(F)(F)O[C]=S + [H] | 95.3 |
| oxiranyl | S=CC1CO1 | S=[C]C1CO1 + [H] | 93.0 |
| dihydroxyboryl | OB(O)C=S | OB(O)[C]=S + [H] | 86.3 |
| carbamoyl | NC(=O)C=S | NC(=O)[C]=S + [H] | 93.1 |
| 4-chlorophenyl | S=Cc1ccc(Cl)cc1 | S=[C]c1ccc(Cl)cc1 + [H] | 92.3 |
| carboxy | O=C(O)C=S | O=C(O)[C]=S + [H] | 90.5 |
| hydroxy | OC=S | O[C]=S + [H] | 97.8 |
| 4-fluorophenyl | Fc1ccc(C=S)cc1 | Fc1ccc([C]=S)cc1 + [H] | 92.2 |
| dimethylamino | CN(C)C=S | CN(C)[C]=S + [H] | 91.8 |
| fluoromethyl | FCC=S | FC[C]=S + [H] | 90.6 |
| trimethylsilyl | C[Si](C)(C)C=S | C[Si](C)(C)[C]=S + [H] | 83.5 |
| methoxy | COC=S | CO[C]=S + [H] | 96.4 |
| 2-thienyl | S=Cc1cccs1 | S=[C]c1cccs1 + [H] | 90.9 |
| 2-hydroxyethyl | OCCC=S | OCC[C]=S + [H] | 89.6 |